Computed geometry and vibrations (gas phase, Å, at the energy minimum)

CN(C)c1cccc(CN)c1C(C)(C)C, C13H22N2

37
CN(C)c1cccc(CN)c1C(C)(C)C C13H22N2
H -1.9441 2.0559 -1.7910
H 1.2498 1.0838 -3.5060
C 0.7217 -1.2035 0.2794
C -0.2621 -0.0097 0.3638
H 2.4903 0.0091 0.5771
H -0.3413 -0.8401 3.2007
H 2.7988 -1.5501 -0.1952
N -0.0799 0.2984 -2.1078
H 1.4020 1.7548 -1.8749
C 2.1074 -0.7060 -0.1517
H 1.5866 -2.8269 1.3471
C -0.3458 0.2196 2.9774
H -1.7443 0.6216 -3.4181
H 0.2265 -1.8895 -1.7419
H -1.6187 -0.9899 -2.6906
H -0.8222 -2.5426 -0.4711
C 0.9281 -1.9895 1.5796
C -1.0432 -0.1606 -3.0963
C 0.1993 -2.2506 -0.7221
C -1.6542 1.6204 -0.8443
H -2.1702 1.9061 2.4518
H -0.0060 -2.4100 1.9527
C -1.7741 1.5325 1.5167
N 1.0103 0.7434 3.1845
H 0.8247 -3.1422 -0.6579
H -1.0745 0.6752 3.6536
H 1.4105 -1.3950 2.3485
H 1.0218 1.7315 2.9623
C 0.6941 1.4162 -2.6287
H 1.2690 0.6605 4.1600
H 0.0699 2.2722 -2.9219
H -0.5041 -0.5103 -3.9775
H 2.0752 -0.2433 -1.1332
C -0.6814 0.6212 -0.8354
C -0.8027 0.5273 1.5652
C -2.2303 2.0691 0.3266
H -2.9868 2.8408 0.3187

Harmonic vibrations (cm^-1): 35, 65, 129, 133, 150, 162, 179, 222, 240, 247, 251, 264, 276, 287, 296, 325, 349, 357, 405, 418, 442, 456, 476, 523, 556, 573, 578, 632, 665, 764, 769, 824, 853, 863, 875, 925, 946, 950, 960, 986, 988, 1021, 1050, 1055, 1069, 1078, 1094, 1119, 1156, 1161, 1181, 1192, 1202, 1230, 1234, 1246, 1255, 1281, 1291, 1319, 1326, 1383, 1389, 1419, 1431, 1441, 1464, 1470, 1481, 1486, 1489, 1499, 1502, 1505, 1508, 1517, 1521, 1529, 1541, 1569, 1616, 1634, 1651, 2959, 2967, 3012, 3030, 3030, 3038, 3067, 3067, 3091, 3098, 3102, 3124, 3126, 3156, 3157, 3159, 3171, 3182, 3188, 3202, 3484, 3573
Zero-point energy: 208.7 kcal/mol
Entropy at 298.15 K (vibrations below 60 cm^-1 counted as 60): 514.5 J/(mol K)
Rotational constants (GHz): 0.787, 0.558, 0.400

N#Cc1ccc2cc(C#C[C@H]3CCC[C@H](CO)[C@@H]3C#N)ncc2c1, C20H17N3O

41
N#Cc1ccc2cc(C#C[C@H]3CCC[C@H](CO)[C@@H]3C#N)ncc2c1 C20H17N3O
H 3.3778 -3.9133 2.1328
H 2.2528 -2.4949 3.7887
C 1.6809 -3.2884 3.2998
H 0.7784 -0.8139 2.5801
C -0.1466 3.5870 -3.0406
C 1.0931 2.8954 -3.0524
C 2.3404 -3.6235 1.9661
H -0.4084 -4.3707 1.7700
C 0.3474 1.3430 -1.5488
C -2.6303 4.8700 -2.9402
H 0.2757 -2.7959 0.3326
C -0.8952 1.9309 -1.4520
C -1.1677 -1.1259 1.9633
C 2.2851 -2.4400 1.0080
H -3.2104 3.3706 -1.5412
H -1.7188 -3.5425 2.6236
N -2.2468 -0.7389 1.8088
C 0.7561 -0.8230 -0.1023
C -0.7052 -3.9368 2.7293
C 0.1957 -1.6333 2.1504
C 0.6265 0.1682 -0.7806
H 0.4157 5.1196 -4.4614
H -0.1222 -2.4502 4.1038
C -0.3707 4.7377 -3.8245
O -0.6489 -4.9201 3.7525
H 1.8481 -4.4865 1.5108
N -2.0411 7.4769 -5.2128
C 0.2356 -2.8138 3.1382
H 1.6933 -4.1511 3.9633
C -2.4241 3.7541 -2.1764
C 0.8419 -1.9775 0.7864
H 1.8952 3.2661 -3.6818
C -1.5937 5.3674 -3.7740
N 1.3491 1.8225 -2.3475
C -1.1742 3.0860 -2.2104
H -3.5791 5.3859 -2.9206
C -1.8347 6.5353 -4.5707
H -1.6439 1.5034 -0.7987
H 2.7280 -2.6912 0.0448
H 2.8573 -1.6020 1.4147
H -1.3121 -5.5865 3.5685

Harmonic vibrations (cm^-1): 14, 18, 21, 50, 76, 81, 95, 124, 131, 146, 166, 176, 179, 211, 239, 258, 292, 308, 327, 337, 359, 380, 413, 426, 440, 454, 474, 478, 496, 505, 534, 561, 563, 570, 590, 600, 661, 685, 707, 763, 790, 796, 820, 834, 847, 863, 899, 905, 906, 918, 930, 961, 978, 990, 992, 1027, 1036, 1066, 1078, 1084, 1092, 1119, 1140, 1161, 1166, 1192, 1196, 1231, 1234, 1241, 1268, 1276, 1290, 1297, 1311, 1321, 1332, 1340, 1352, 1370, 1372, 1381, 1385, 1396, 1403, 1405, 1438, 1469, 1486, 1491, 1495, 1506, 1523, 1536, 1608, 1627, 1672, 2280, 2288, 2302, 3012, 3029, 3029, 3036, 3041, 3048, 3052, 3066, 3090, 3099, 3111, 3150, 3191, 3192, 3193, 3212, 3860
Zero-point energy: 204.5 kcal/mol
Entropy at 298.15 K (vibrations below 60 cm^-1 counted as 60): 631.0 J/(mol K)
Rotational constants (GHz): 0.796, 0.077, 0.071

N#Cc1ccc2cc(C#C[C@H]3CCC[C@@H](CO)[C@H]3C#N)ncc2c1, C20H17N3O

41
N#Cc1ccc2cc(C#C[C@H]3CCC[C@@H](CO)[C@H]3C#N)ncc2c1 C20H17N3O
C -3.8995 -0.6933 1.6246
C -1.4025 -0.5159 2.0478
H -5.3589 -2.3465 -0.7073
C -3.0260 0.8763 3.3857
H -3.1746 1.8436 3.8657
C -0.0858 -0.5526 1.4192
H -4.0831 1.4479 1.5983
C 6.7485 0.6424 -4.2960
N -2.2832 0.9671 -0.9668
H -0.8638 0.9473 3.5286
C 5.5497 0.5349 -3.5166
C -2.3733 0.1940 -0.1109
H 6.5154 -0.4371 -1.8753
C 5.5855 -0.0536 -2.2726
H -3.9413 -1.5001 2.3632
C 0.9589 -0.5038 0.8145
C -1.6340 0.8178 2.7688
H -1.5110 1.6274 2.0450
H -5.0944 0.6551 2.7971
H -5.9608 -0.9121 1.1004
N 3.3038 -0.8672 0.5150
C 2.0321 0.2173 -1.2334
H 2.2466 1.3331 -3.7133
C 3.1850 0.3458 -2.0340
O -4.7589 -2.2284 0.0301
C -2.5010 -0.7708 0.9893
C 2.1319 -0.3805 0.0046
N 7.7111 0.7336 -4.9338
C -4.9875 -0.9485 0.6027
H -2.3622 -1.7617 0.5573
H -3.1104 0.1166 4.1680
C -4.1057 0.6393 2.3355
C 4.3318 1.0416 -4.0430
H 5.2996 -1.1397 0.1882
C 3.1761 0.9482 -3.3174
H -4.9634 -0.1681 -0.1640
H -1.4805 -1.3277 2.7763
C 4.3761 -0.7497 -0.2268
C 4.4001 -0.1548 -1.5153
H 1.0743 0.5831 -1.5784
H 4.3354 1.4999 -5.0211

Harmonic vibrations (cm^-1): 14, 18, 22, 53, 71, 81, 105, 129, 139, 141, 159, 179, 191, 211, 235, 245, 268, 304, 337, 343, 359, 385, 410, 422, 444, 469, 473, 478, 496, 510, 512, 549, 564, 584, 600, 626, 666, 682, 707, 759, 779, 790, 821, 835, 871, 882, 898, 905, 916, 919, 935, 961, 970, 979, 992, 1002, 1027, 1058, 1075, 1107, 1108, 1129, 1148, 1160, 1166, 1167, 1192, 1213, 1236, 1261, 1267, 1274, 1286, 1290, 1306, 1325, 1329, 1332, 1341, 1360, 1380, 1386, 1395, 1397, 1405, 1408, 1438, 1460, 1487, 1493, 1495, 1506, 1522, 1529, 1608, 1627, 1672, 2280, 2285, 2301, 3009, 3021, 3026, 3032, 3035, 3045, 3055, 3080, 3089, 3090, 3100, 3150, 3190, 3192, 3194, 3212, 3862
Zero-point energy: 204.4 kcal/mol
Entropy at 298.15 K (vibrations below 60 cm^-1 counted as 60): 630.7 J/(mol K)
Rotational constants (GHz): 0.664, 0.081, 0.077